Reaction thermochemistry (computed, isolated molecules, 298.15 K, from a machine-learned potential, ±0.8 kcal/mol):

reaction	type	heat of reaction (kcal/mol)
O=C(O)CCc1cccc(B(O)O)c1 ⇌ CCc1cccc(B(O)O)c1 + O=C=O (carbon dioxide)	loss of carbon dioxide	-6.1
O=C(O)CCc1cccc(B(O)O)c1 + ClCl (chlorine) ⇌ O=C(O)CCc1ccc(Cl)c(B(O)O)c1 + Cl (hydrogen chloride)	chlorination of the aromatic ring	-31.1
O=C(O)CCc1cccc(B(O)O)c1 + ClCl (chlorine) ⇌ O=C(O)CCc1cccc(B(O)O)c1Cl + Cl (hydrogen chloride)	chlorination of the aromatic ring	-30.9
O=C(O)CCc1cccc(B(O)O)c1 + CO (methanol) ⇌ COC(=O)CCc1cccc(B(O)O)c1 + O (water)	esterification with methanol	-5.0
O=C(O)CCc1cccc(C(=O)O)c1 + ClCl (chlorine) ⇌ O=C(O)c1cccc(CC(Cl)C(=O)O)c1 + Cl (hydrogen chloride)	chlorination of a saturated carbon	-25.9
O=C(O)CCc1cccc(C(=O)O)c1 + CO (methanol) ⇌ COC(=O)CCc1cccc(C(=O)O)c1 + O (water)	esterification with methanol	-5.1
O=C(O)CCc1cccc(C(=O)O)c1 ⇌ O=C(O)CCc1ccccc1 + O=C=O (carbon dioxide)	loss of carbon dioxide	-3.6
O=C(O)CCc1cccc(C(=O)O)c1 + CN (methylamine) ⇌ CNC(=O)CCc1cccc(C(=O)O)c1 + O (water)	condensation of the acid with methylamine	-7.2
O=C(O)CCc1cccc(CO)c1 + ClCl (chlorine) ⇌ O=C(O)CCc1cccc(CO)c1Cl + Cl (hydrogen chloride)	chlorination of the aromatic ring	-30.5
O=C(O)CCc1cccc(CO)c1 + ClCl (chlorine) ⇌ O=C(O)C(Cl)Cc1cccc(CO)c1 + Cl (hydrogen chloride)	chlorination of a saturated carbon	-26.1
O=C(O)CCc1cccc(CO)c1 + ClCl (chlorine) ⇌ O=C(O)CCc1cc(Cl)cc(CO)c1 + Cl (hydrogen chloride)	chlorination of the aromatic ring	-29.6
O=C(O)CCc1cccc(CO)c1 + ClCl (chlorine) ⇌ O=C(O)CC(Cl)c1cccc(CO)c1 + Cl (hydrogen chloride)	chlorination of a saturated carbon	-28.7
O=C(O)CCc1cccc(O)c1 + ClCl (chlorine) ⇌ O=C(O)C(Cl)Cc1cccc(O)c1 + Cl (hydrogen chloride)	chlorination of a saturated carbon	-26.2
O=C(O)CCc1cccc(O)c1 + O[N+](=O)[O-] (nitric acid) ⇌ O=C(O)CCc1cccc(O)c1[N+](=O)[O-] + O (water)	nitration of the aromatic ring with nitric acid	-29.0
O=C(O)CCc1cccc(O)c1 + C (methane) ⇌ CC(=O)O (acetic acid) + CCc1cccc(O)c1	exchange of groups with methane	3.2
O=C(O)CCc1cccc(O)c1 + CN (methylamine) ⇌ CNC(=O)CCc1cccc(O)c1 + O (water)	condensation of the acid with methylamine	-7.4